Conformers, computed (gas phase, atoms numbered as in the SMILES, hydrogens last, ±0.4 kJ/mol):

**O=C(/C=C/C(O)O)Oc1ccccc1**

conformer  shape                                                                                      energy above the lowest (kJ/mol)
1          O1-C2-C3-C4 -1°; C3-C4-C5-O6 0°; C4-C5-O6-H18 -179°; C4-C5-O7-H19 -56°; O1-C2-O8-C9 -1°    0.00
2          O1-C2-C3-C4 -1°; C3-C4-C5-O6 16°; C4-C5-O6-H18 59°; C4-C5-O7-H19 176°; O1-C2-O8-C9 1°      1.23
3          O1-C2-C3-C4 -180°; C3-C4-C5-O6 0°; C4-C5-O6-H18 180°; C4-C5-O7-H19 -56°; O1-C2-O8-C9 1°    2.04
4          O1-C2-C3-C4 -177°; C3-C4-C5-O6 -124°; C4-C5-O6-H18 57°; C4-C5-O7-H19 179°; O1-C2-O8-C9 1°  2.49
5          O1-C2-C3-C4 -2°; C3-C4-C5-O6 -108°; C4-C5-O6-H18 -57°; C4-C5-O7-H19 -180°; O1-C2-O8-C9 0°  4.17

**OB(O)N1CCCN1**

conformer  shape                                                   energy above the lowest (kJ/mol)
1          H9-O1-B2-O3 0°; O1-B2-O3-H10 177°; O1-B2-N4-C5 -19°     0.00
2          H9-O1-B2-O3 -175°; O1-B2-O3-H10 -177°; O1-B2-N4-C5 23°  13.36
3          H9-O1-B2-O3 1°; O1-B2-O3-H10 0°; O1-B2-N4-C5 -8°        31.35
4          H9-O1-B2-O3 0°; O1-B2-O3-H10 -3°; O1-B2-N4-C5 -168°     38.73

**N[C@@H](CC(F)(F)F)c1cccs1**

conformer  shape                                                                    energy above the lowest (kJ/mol)
1          H13-N1-C2-C3 61°; N1-C2-C3-C4 -76°; C2-C3-C4-F5 -179°; N1-C2-C8-C9 145°  0.00
2          H13-N1-C2-C3 64°; N1-C2-C3-C4 -173°; C2-C3-C4-F5 171°; N1-C2-C8-C9 136°  4.94
3          H13-N1-C2-C3 70°; N1-C2-C3-C4 -172°; C2-C3-C4-F5 54°; N1-C2-C8-C9 -50°   8.97
4          H13-N1-C2-C3 -60°; N1-C2-C3-C4 -60°; C2-C3-C4-F5 76°; N1-C2-C8-C9 111°   9.59
5          H13-N1-C2-C3 49°; N1-C2-C3-C4 -70°; C2-C3-C4-F5 -57°; N1-C2-C8-C9 109°   9.93